# Computed bond lengths and angles (gas phase, atoms numbered as in the SMILES, hydrogens last)

## COC(=O)[C@@]12CS[C@@]1(C(C)=O)CC[C@@]2(C)CO

bond,length (Å)
C1-O2,1.435
O2-C3,1.338
C3=O4,1.210
C3-C5,1.541
C5-C6,1.551
C6-S7,1.868
S7-C8,1.889
C8-C9,1.533
C9-C10,1.515
C9=O11,1.211
C8-C12,1.519
C12-C13,1.564
C13-C14,1.570
C14-C15,1.527
C14-C16,1.551
C16-O17,1.414
C8-C5,1.524
C14-C5,1.573
C1-H18,1.084
C1-H19,1.087
C1-H20,1.086
C6-H21,1.084
C6-H22,1.081
C10-H23,1.086
C10-H24,1.087
C10-H25,1.090
C12-H26,1.083
C12-H27,1.088
C13-H28,1.087
C13-H29,1.091
C15-H30,1.091
C15-H31,1.084
C15-H32,1.093
C16-H33,1.096
C16-H34,1.089
O17-H35,0.962

angle,value (degrees)
C1-O2-C3,114.7
O2-C3-O4,121.6
O2-C3-C5,110.9
O4-C3-C5,127.3
C3-C5-C6,104.4
C3-C5-C8,110.3
C3-C5-C14,107.5
C6-C5-C8,93.4
C6-C5-C14,134.8
C8-C5-C14,104.4
C5-C6-S7,87.7
C6-S7-C8,73.1
S7-C8-C9,96.4
S7-C8-C12,142.3

## COC(=O)[C@@]12CS[C@@]1(C(C)=O)CC[C@]2(C)CO

bond,length (Å)
C1-O2,1.431
O2-C3,1.342
C3=O4,1.204
C3-C5,1.550
C5-C6,1.553
C6-S7,1.867
S7-C8,1.890
C8-C9,1.528
C9-C10,1.512
C9=O11,1.217
C8-C12,1.523
C12-C13,1.571
C13-C14,1.573
C14-C15,1.527
C14-C16,1.536
C16-O17,1.410
C8-C5,1.519
C14-C5,1.560
C1-H18,1.087
C1-H19,1.084
C1-H20,1.088
C6-H21,1.081
C6-H22,1.081
C10-H23,1.086
C10-H24,1.091
C10-H25,1.087
C12-H26,1.083
C12-H27,1.088
C13-H28,1.087
C13-H29,1.091
C15-H30,1.091
C15-H31,1.090
C15-H32,1.089
C16-H33,1.088
C16-H34,1.092
O17-H35,0.962

angle,value (degrees)
C1-O2-C3,114.2
O2-C3-O4,122.1
O2-C3-C5,110.4
O4-C3-C5,127.3
C3-C5-C6,104.1
C3-C5-C8,109.7
C3-C5-C14,104.2
C6-C5-C8,94.2
C6-C5-C14,138.6
C8-C5-C14,103.9
C5-C6-S7,87.8
C6-S7-C8,73.6
S7-C8-C9,95.1
S7-C8-C12,137.4

## COC(=O)[C@@]12CS[C@]1(C(C)=O)CC[C@@]2(C)CO

bond,length (Å)
C1-O2,1.433
O2-C3,1.336
C3=O4,1.205
C3-C5,1.513
C5-C6,1.543
C6-S7,1.826
S7-C8,1.846
C8-C9,1.523
C9-C10,1.509
C9=O11,1.211
C8-C12,1.521
C12-C13,1.524
C13-C14,1.536
C14-C15,1.525
C14-C16,1.538
C16-O17,1.418
C8-C5,1.580
C14-C5,1.569
C1-H18,1.084
C1-H19,1.087
C1-H20,1.086
C6-H21,1.086
C6-H22,1.085
C10-H23,1.088
C10-H24,1.090
C10-H25,1.087
C12-H26,1.088
C12-H27,1.090
C13-H28,1.091
C13-H29,1.091
C15-H30,1.088
C15-H31,1.091
C15-H32,1.092
C16-H33,1.095
C16-H34,1.087
O17-H35,0.959

angle,value (degrees)
C1-O2-C3,114.8
O2-C3-O4,124.3
O2-C3-C5,112.0
O4-C3-C5,123.7
C3-C5-C6,110.7
C3-C5-C8,117.9
C3-C5-C14,111.2
C6-C5-C8,97.2
C6-C5-C14,114.8
C8-C5-C14,104.6
C5-C6-S7,92.6
C6-S7-C8,79.3
S7-C8-C9,111.1
S7-C8-C12,112.4

## COC(=O)[C@@]12CSC[C@@]1(CCO)[C@H](OC)CCN2

bond,length (Å)
C1-O2,1.433
O2-C3,1.345
C3=O4,1.204
C3-C5,1.551
C5-C6,1.526
C6-S7,1.820
S7-C8,1.837
C8-C9,1.534
C9-C10,1.550
C10-C11,1.528
C11-O12,1.414
C9-C13,1.543
C13-O14,1.425
O14-C15,1.414
C13-C16,1.524
C16-C17,1.523
C17-N18,1.465
C9-C5,1.560
N18-C5,1.453
C1-H19,1.087
C1-H20,1.084
C1-H21,1.087
C6-H22,1.086
C6-H23,1.087
C8-H24,1.088
C8-H25,1.086
C10-H26,1.092
C10-H27,1.088
C11-H28,1.095
C11-H29,1.089
O12-H30,0.964
C13-H31,1.091
C15-H32,1.092
C15-H33,1.086
C15-H34,1.091
C16-H35,1.090
C16-H36,1.090
C17-H37,1.089
C17-H38,1.101
N18-H39,1.012

angle,value (degrees)
C1-O2-C3,114.6
O2-C3-O4,122.3
O2-C3-C5,109.0
O4-C3-C5,128.6
C3-C5-C6,105.9
C3-C5-C9,112.8
C3-C5-N18,110.1
C6-C5-C9,105.3
C6-C5-N18,112.8
C9-C5-N18,109.8
C5-C6-S7,104.4
C6-S7-C8,94.6
S7-C8-C9,106.2
C8-C9-C10,108.1